## Geometry and vibrations (calculated, isolated molecules, Å, at the energy minimum)

### C[Si](C)(CC#N)c1ccnnc1, C8H11N3Si

Vibrational wavenumbers, cm⁻¹: 31, 58, 77, 105, 124, 160, 176, 185, 192, 202, 240, 304, 357, 365, 375, 452, 490, 640, 673, 687, 701, 719, 744, 771, 773, 820, 854, 862, 869, 954, 964, 1004, 1008, 1072, 1128, 1151, 1169, 1176, 1181, 1296, 1301, 1318, 1365, 1443, 1459, 1461, 1468, 1472, 1482, 1561, 1612, 2283, 3032, 3032, 3054, 3109, 3116, 3117, 3119, 3122, 3174, 3182, 3199
Zero-point energy: 464 kJ/mol
Entropy at 298.15 K (vibrations below 60 cm^-1 counted as 60): 482.6 J/(mol K)
Rotational constants (GHz): 1.149, 0.633, 0.488

23
C[Si](C)(CC#N)c1ccnnc1 C8H11N3Si
C 0.34 -2.49 -0.01
C -1.71 -0.64 1.38
C 0.99 1.14 2.24
H -0.56 3.57 -1.97
C -0.01 0.41 -0.93
H 0.74 -1.01 -2.38
N 0.14 2.07 -3.16
H -1.90 0.37 1.72
H 1.33 -2.56 -0.46
H -2.52 -0.93 0.71
C -0.29 2.53 -1.98
N 0.68 2.20 2.58
H -0.73 2.18 0.09
C 1.28 -0.20 1.75
H -0.39 -2.85 -0.75
H 0.30 -3.18 0.84
N 0.50 0.80 -3.27
Si -0.06 -0.76 0.53
C 0.43 0.01 -2.20
C -0.38 1.74 -0.84
H 1.33 -0.89 2.60
H 2.26 -0.20 1.27
H -1.75 -1.30 2.25

### C[Si](C)(CC(=O)N[C@@]12CCCCN[C@@H]1CCNCC2)C1OCCO1, C17H33N3O3Si

Vibrational wavenumbers, cm⁻¹: 10, 17, 33, 49, 59, 67, 91, 94, 101, 108, 116, 131, 141, 159, 163, 188, 192, 199, 208, 231, 250, 262, 278, 286, 308, 318, 339, 352, 360, 366, 408, 427, 452, 479, 514, 521, 536, 546, 602, 615, 643, 692, 703, 708, 727, 730, 743, 753, 755, 766, 777, 798, 816, 825, 837, 851, 858, 862, 879, 888, 910, 930, 951, 955, 962, 965, 974, 994, 1012, 1017, 1021, 1047, 1062, 1078, 1086, 1111, 1116, 1125, 1133, 1142, 1160, 1166, 1180, 1183, 1195, 1203, 1217, 1241, 1247, 1252, 1261, 1275, 1289, 1292, 1295, 1301, 1312, 1323, 1334, 1338, 1356, 1357, 1372, 1374, 1376, 1379, 1381, 1391, 1395, 1399, 1406, 1438, 1443, 1444, 1455, 1458, 1467, 1471, 1478, 1480, 1489, 1491, 1494, 1495, 1500, 1504, 1507, 1521, 1526, 1534, 1584, 1728, 2896, 2924, 2932, 2946, 2984, 3018, 3019, 3025, 3029, 3034, 3034, 3043, 3046, 3050, 3062, 3062, 3068, 3069, 3076, 3076, 3082, 3106, 3113, 3113, 3115, 3115, 3117, 3120, 3125, 3134, 3531, 3550, 3556
Zero-point energy: 1320 kJ/mol
Entropy at 298.15 K (vibrations below 60 cm^-1 counted as 60): 716.5 J/(mol K)
Rotational constants (GHz): 0.314, 0.159, 0.146

57
C[Si](C)(CC(=O)N[C@@]12CCCCN[C@@H]1CCNCC2)C1OCCO1 C17H33N3O3Si
Si -2.87 -0.13 1.92
H 2.81 -0.43 -2.53
C 0.56 0.55 -3.32
H -0.79 -0.69 3.11
C -1.58 -3.09 -0.41
H -4.21 0.91 0.14
H 1.58 0.46 -3.74
H -0.53 2.08 -0.70
C 0.55 2.24 -0.65
H -0.01 -0.52 0.82
H 2.08 2.41 -2.19
H -3.15 2.10 0.92
C 4.44 -0.12 0.33
C 3.39 0.39 1.30
H 0.85 3.67 -2.20
C 1.22 1.01 -0.00
C 1.01 2.60 -2.06
C 3.86 -0.87 -0.86
H 2.77 -0.44 1.67
C -2.67 -1.87 1.16
H 3.08 2.08 0.00
H 5.13 -0.79 0.84
H -5.19 -0.55 2.65
C -1.26 0.26 2.82
H -0.12 0.15 -4.07
H -2.74 -2.67 1.92
H 3.44 -1.82 -0.52
O -1.41 -2.01 0.51
H 4.66 -1.10 -1.57
C -4.27 -0.23 3.14
O -3.62 -2.10 0.15
C 1.52 -0.16 -0.99
C 0.45 -0.34 -2.08
H -3.48 -4.14 -0.16
N 2.85 -0.09 -1.58
C -3.11 -3.20 -0.58
C -0.30 1.09 2.00
H -4.05 -0.94 3.94
H -3.43 -3.11 -1.61
H -1.06 -2.83 -1.33
H -2.49 0.96 -0.26
H 3.90 0.79 2.18
H -0.54 -0.22 -1.64
H 1.48 -1.07 -0.37
C 2.50 1.48 0.71
H 5.02 0.72 -0.04
H 0.71 3.08 0.02
C -3.21 1.08 0.55
O -0.11 2.27 2.24
N 0.19 1.93 -3.07
H -1.48 0.82 3.72
H -4.46 0.74 3.59
H -1.15 -4.00 0.01
H 0.53 -1.38 -2.43
H 0.25 2.44 -3.94
H 2.16 2.16 1.50
N 0.31 0.42 0.99

### C[Si](C)(CC(=O)N[C@@]12CCCCN[C@H]1CCNCC2)C1OCCO1, C17H33N3O3Si

Vibrational wavenumbers, cm⁻¹: 10, 28, 31, 49, 58, 71, 79, 88, 98, 112, 117, 127, 138, 144, 161, 173, 175, 192, 195, 217, 240, 247, 276, 293, 299, 312, 348, 354, 363, 367, 375, 440, 444, 495, 526, 542, 573, 596, 600, 637, 652, 657, 704, 705, 722, 732, 735, 749, 760, 769, 775, 801, 805, 841, 848, 852, 861, 868, 876, 878, 912, 923, 949, 953, 964, 966, 970, 988, 1005, 1015, 1031, 1058, 1064, 1077, 1092, 1111, 1114, 1119, 1123, 1148, 1165, 1167, 1172, 1177, 1194, 1202, 1220, 1239, 1246, 1250, 1266, 1271, 1281, 1287, 1288, 1295, 1308, 1312, 1317, 1332, 1343, 1356, 1358, 1369, 1373, 1375, 1376, 1382, 1392, 1396, 1402, 1411, 1425, 1450, 1457, 1459, 1465, 1471, 1484, 1486, 1490, 1495, 1498, 1504, 1507, 1516, 1519, 1521, 1527, 1532, 1535, 1715, 2907, 2962, 2965, 2965, 3021, 3022, 3023, 3030, 3032, 3033, 3034, 3036, 3041, 3048, 3050, 3062, 3063, 3074, 3078, 3081, 3087, 3090, 3107, 3114, 3115, 3115, 3117, 3118, 3123, 3132, 3527, 3544, 3552
Zero-point energy: 1320 kJ/mol
Entropy at 298.15 K (vibrations below 60 cm^-1 counted as 60): 721.4 J/(mol K)
Rotational constants (GHz): 0.313, 0.163, 0.151

57
C[Si](C)(CC(=O)N[C@@]12CCCCN[C@H]1CCNCC2)C1OCCO1 C17H33N3O3Si
H -4.62 0.94 -1.41
H -1.57 -0.35 -1.65
Si -3.39 -0.55 0.13
H 2.24 0.98 3.96
H 3.05 0.58 0.09
H 0.08 1.91 -1.04
H -4.86 1.43 0.28
H 4.00 0.45 2.13
H 4.02 -1.67 1.14
C 2.06 0.13 -0.01
C -4.66 -1.87 0.41
H -3.00 0.02 2.49
H 2.38 -0.87 -1.86
H -5.35 -1.59 1.21
N 2.82 2.26 -1.52
O -1.35 -2.19 -0.74
C -2.20 -1.16 -1.23
H 0.09 -2.66 -2.16
N -0.16 0.32 0.90
C -1.30 0.77 1.47
H 2.38 3.63 -0.01
O -2.92 -1.77 -2.29
C 0.70 2.29 -0.22
H 2.95 0.93 -3.08
C 1.80 -0.01 -1.51
C 3.30 -0.26 2.58
C -4.13 1.06 -0.44
C -0.94 -2.93 -1.88
H 3.81 -0.67 3.46
H 0.75 -0.25 -1.67
N 2.01 -1.17 0.65
H -4.19 -2.81 0.68
H 0.85 2.21 2.48
H 1.99 -1.91 -0.03
H -0.98 -3.99 -1.63
H -2.43 -3.37 -3.45
O -1.52 1.95 1.74
C -1.94 -2.52 -2.98
H 1.34 1.60 -2.90
H 2.48 2.23 1.82
H -1.90 -1.26 1.93
C 1.06 1.10 0.68
H 1.40 3.85 -1.46
C 3.07 -1.43 1.62
H 2.76 -2.31 2.20
H 0.06 2.96 0.35
C -2.35 -0.30 1.67
C 2.04 0.50 3.00
H 3.41 2.85 -2.09
H 0.00 -0.68 0.90
C 1.85 3.10 -0.80
C 1.62 1.59 2.02
H -5.24 -2.04 -0.50
H 1.22 -0.20 3.17
C 2.21 1.23 -2.34
H -3.35 1.82 -0.54
H -1.45 -1.91 -3.74

### C[Si](C)(CC(=O)N[C@@]12CCO[C@@H]1CSCC2)[C@@H]1CCC[C@@H](N)CC1, C18H34N2O2SSi

Vibrational wavenumbers, cm⁻¹: 18, 31, 41, 47, 61, 61, 88, 96, 101, 117, 125, 146, 152, 165, 169, 180, 182, 201, 208, 224, 231, 247, 253, 290, 297, 311, 334, 340, 358, 375, 382, 406, 411, 413, 428, 444, 445, 536, 551, 576, 593, 625, 638, 673, 691, 698, 719, 726, 733, 746, 750, 763, 775, 786, 802, 817, 835, 837, 851, 857, 868, 886, 894, 914, 926, 944, 945, 962, 981, 985, 1007, 1015, 1015, 1041, 1054, 1067, 1070, 1093, 1100, 1125, 1127, 1131, 1142, 1146, 1157, 1170, 1172, 1183, 1185, 1222, 1231, 1234, 1242, 1255, 1263, 1279, 1283, 1289, 1291, 1296, 1306, 1312, 1322, 1325, 1327, 1362, 1364, 1366, 1372, 1373, 1385, 1389, 1394, 1396, 1406, 1429, 1452, 1453, 1460, 1467, 1470, 1472, 1483, 1487, 1488, 1491, 1492, 1500, 1502, 1516, 1528, 1533, 1658, 1722, 2995, 3003, 3009, 3017, 3022, 3026, 3027, 3029, 3030, 3034, 3036, 3048, 3049, 3050, 3054, 3062, 3065, 3069, 3076, 3080, 3088, 3100, 3108, 3110, 3112, 3112, 3114, 3116, 3119, 3129, 3145, 3482, 3576, 3616
Zero-point energy: 1339 kJ/mol
Entropy at 298.15 K (vibrations below 60 cm^-1 counted as 60): 729.4 J/(mol K)
Rotational constants (GHz): 0.282, 0.165, 0.124

58
C[Si](C)(CC(=O)N[C@@]12CCO[C@@H]1CSCC2)[C@@H]1CCC[C@@H](N)CC1 C18H34N2O2SSi
C -1.94 1.62 0.12
H -1.91 0.81 -1.88
H -0.16 3.51 -3.55
C -2.31 -1.42 2.29
H 0.87 -4.14 -1.39
H 1.06 0.44 3.33
C -1.58 1.70 -1.33
C 1.44 -1.88 -2.73
C -2.17 0.11 2.07
H 4.26 -0.85 -2.33
H -1.55 -0.38 0.11
C -3.53 0.63 2.54
S 0.41 -1.57 2.19
C 0.35 0.21 2.54
H -4.23 0.61 1.71
H 2.68 0.65 -3.00
H 0.76 2.94 0.59
C -1.04 0.70 2.93
H 0.09 1.86 -4.13
H -1.24 0.46 3.98
N -1.93 0.37 0.66
H 2.45 -1.42 0.06
H -2.44 -1.92 1.32
H 4.40 -0.08 -0.77
H -3.48 1.65 2.92
C 3.68 -0.52 -1.46
H -0.23 -1.24 -1.54
H 1.47 2.84 -3.64
H 0.29 4.19 -0.55
H -1.08 1.78 2.84
H 1.23 0.14 -0.38
H 2.94 -3.29 -2.24
H 0.87 -3.00 -0.22
H -0.04 -0.40 -3.05
H -3.44 -0.21 4.55
Si 0.26 1.98 -1.65
C -1.12 -2.06 3.00
N 1.46 -3.54 -0.83
O -3.50 -1.64 3.05
C -3.93 -0.39 3.58
C 0.43 2.60 -3.40
C 2.67 0.57 -1.91
H 3.87 -2.34 -0.33
H 0.84 -2.60 -3.29
C 0.52 -0.79 -2.20
H 0.68 0.72 1.63
H -5.00 -0.46 3.75
H 2.13 -1.44 -3.45
O -2.22 2.61 0.79
H 3.03 1.53 -1.55
H 1.92 3.52 -0.61
H -2.11 2.56 -1.75
C 0.87 3.27 -0.44
C 2.25 -2.65 -1.68
C 1.22 0.37 -1.45
H -1.10 -1.79 4.05
C 3.08 -1.74 -0.77
H -1.18 -3.14 2.93

### C[Si](C)(CC(=O)N[C@@]12CCO[C@@H]1CSCC2)[C@@H]1CCC[C@H](N)CC1, C18H34N2O2SSi

Vibrational wavenumbers, cm⁻¹: 23, 28, 32, 48, 61, 76, 95, 110, 115, 122, 138, 142, 144, 158, 164, 187, 193, 203, 208, 223, 236, 244, 261, 277, 291, 304, 311, 330, 356, 374, 393, 394, 407, 412, 421, 456, 467, 538, 549, 580, 587, 605, 665, 685, 696, 699, 713, 721, 731, 743, 762, 769, 793, 803, 805, 810, 827, 850, 852, 857, 860, 870, 874, 918, 933, 938, 956, 960, 970, 995, 1002, 1018, 1031, 1031, 1046, 1062, 1074, 1088, 1104, 1107, 1120, 1127, 1145, 1152, 1152, 1162, 1175, 1201, 1202, 1219, 1230, 1241, 1242, 1256, 1263, 1275, 1279, 1288, 1293, 1297, 1306, 1309, 1311, 1323, 1334, 1350, 1352, 1374, 1374, 1381, 1384, 1389, 1404, 1406, 1413, 1433, 1452, 1461, 1464, 1469, 1470, 1474, 1476, 1486, 1491, 1493, 1496, 1499, 1513, 1533, 1535, 1540, 1655, 1716, 2943, 2987, 3012, 3016, 3022, 3023, 3024, 3026, 3037, 3038, 3045, 3046, 3049, 3052, 3054, 3062, 3066, 3078, 3080, 3092, 3098, 3099, 3103, 3104, 3106, 3107, 3110, 3113, 3113, 3120, 3149, 3491, 3578, 3621
Zero-point energy: 1339 kJ/mol
Entropy at 298.15 K (vibrations below 60 cm^-1 counted as 60): 726.1 J/(mol K)
Rotational constants (GHz): 0.338, 0.120, 0.105

58
C[Si](C)(CC(=O)N[C@@]12CCO[C@@H]1CSCC2)[C@@H]1CCC[C@H](N)CC1 C18H34N2O2SSi
H -3.83 2.85 0.82
C 0.83 -4.24 -2.93
H 1.42 -0.30 -3.32
H 2.32 -2.25 -1.40
H -0.44 4.32 2.85
C 2.09 1.93 2.74
H -2.87 0.49 -1.64
H 1.73 -4.32 -2.32
C 0.68 -2.99 -0.17
H 0.16 -0.07 2.79
H -1.40 1.58 2.78
H -1.65 -1.49 -1.68
H 1.39 -3.76 0.14
H -1.96 -1.67 0.86
H 1.60 1.60 0.67
C 0.24 3.68 2.29
H 1.51 3.54 4.01
H 2.42 1.28 3.56
C -3.97 1.79 1.06
C 0.97 -1.27 -3.53
Si -2.42 0.80 0.75
O -0.37 -3.59 -0.94
N -0.79 -1.00 -1.86
C -2.03 0.93 -1.10
H -0.03 2.75 0.34
C 1.98 -2.18 -4.20
O 0.32 0.95 -1.54
H 3.87 2.15 1.74
H -4.27 1.73 2.11
H -2.90 -1.12 2.24
H 1.46 -0.96 -0.56
S 1.28 -3.79 -4.62
H -1.47 3.44 1.02
C -2.76 -1.00 1.17
C 0.19 0.45 1.83
C 0.37 -1.81 -2.24
H -4.80 1.42 0.46
H 0.33 2.26 3.90
H 2.29 0.21 1.48
H 2.87 -2.34 -3.57
H 3.69 3.19 2.98
H -1.99 1.99 -1.35
H 0.23 -2.58 0.73
N 3.20 2.74 2.22
H 0.15 -1.10 -4.23
H 2.32 -1.74 -5.14
C -0.99 1.47 1.77
H 0.92 4.34 1.76
C 1.58 1.04 1.61
H -3.68 -1.33 0.68
C 1.34 -1.93 -1.05
H 0.36 -5.22 -2.97
H 0.05 -0.32 1.07
C -0.58 2.86 1.27
H -1.11 -3.32 -2.82
C 1.02 2.86 3.31
C -0.73 0.32 -1.52
C -0.15 -3.26 -2.30

### C[Si](C)(CC(=O)N[C@@]12CCO[C@@H]1CSCC2)[C@H]1CCC[C@H](N)CC1, C18H34N2O2SSi

Vibrational wavenumbers, cm⁻¹: 22, 27, 42, 49, 59, 79, 93, 100, 107, 129, 132, 150, 157, 165, 175, 180, 185, 202, 204, 246, 259, 263, 274, 288, 300, 303, 313, 332, 336, 367, 374, 395, 409, 415, 420, 455, 459, 472, 539, 563, 587, 602, 660, 681, 695, 701, 704, 718, 735, 751, 766, 768, 777, 795, 812, 825, 841, 845, 853, 859, 867, 894, 899, 915, 927, 939, 944, 957, 974, 997, 1018, 1021, 1027, 1047, 1058, 1063, 1072, 1093, 1102, 1106, 1109, 1124, 1140, 1159, 1161, 1166, 1170, 1201, 1212, 1222, 1234, 1241, 1248, 1255, 1264, 1268, 1280, 1282, 1289, 1298, 1303, 1306, 1312, 1337, 1341, 1341, 1348, 1359, 1374, 1376, 1385, 1393, 1396, 1406, 1414, 1434, 1453, 1460, 1464, 1468, 1468, 1474, 1475, 1487, 1488, 1488, 1496, 1504, 1505, 1508, 1531, 1541, 1653, 1730, 2937, 3000, 3010, 3018, 3020, 3021, 3025, 3026, 3027, 3029, 3035, 3038, 3040, 3044, 3050, 3051, 3070, 3070, 3073, 3076, 3090, 3101, 3104, 3107, 3109, 3110, 3113, 3117, 3119, 3124, 3155, 3488, 3576, 3624
Zero-point energy: 1339 kJ/mol
Entropy at 298.15 K (vibrations below 60 cm^-1 counted as 60): 722.8 J/(mol K)
Rotational constants (GHz): 0.276, 0.180, 0.142

58
C[Si](C)(CC(=O)N[C@@]12CCO[C@@H]1CSCC2)[C@H]1CCC[C@H](N)CC1 C18H34N2O2SSi
H 1.37 -5.05 -0.50
H 1.21 -2.55 -3.11
C 0.18 1.22 3.19
H -3.13 3.22 -2.67
C 1.83 -2.65 0.97
H 2.70 -3.03 0.43
N 0.64 0.04 3.94
H -0.01 0.86 0.12
H -0.54 1.84 -3.87
H 0.38 2.93 -2.85
C 0.45 -4.73 -0.00
H -0.91 -0.18 2.00
O 1.83 -0.75 -0.51
C 1.34 1.73 2.35
H 1.96 3.66 1.59
H 2.19 1.85 3.03
C -0.36 -3.76 -0.84
H 2.09 -3.43 -1.87
C -1.08 0.80 2.43
C 1.53 -2.52 -2.07
H -1.29 -3.54 -0.32
H 1.34 0.31 4.62
H -0.10 2.04 3.87
H 2.18 -2.08 1.83
H -0.34 -1.05 -2.58
H -3.36 0.28 -1.39
H -1.88 0.68 3.17
O -2.04 -1.32 0.03
H 3.42 -1.52 -1.60
H 0.37 3.64 2.31
H -0.13 -5.63 0.20
C 2.36 -1.28 -1.73
C -0.58 1.80 0.13
S 0.88 -4.04 1.61
C -1.69 -0.95 -1.08
C 0.44 2.93 0.27
C 1.00 -1.74 0.09
H 2.29 -0.50 -2.49
Si -1.42 1.83 -1.54
H -0.61 -4.22 -1.80
H -0.12 -0.38 4.45
H -3.41 3.16 -0.93
H -2.14 4.20 -1.58
C -0.11 1.96 -2.88
H -2.53 1.33 0.99
H 0.66 1.20 -2.74
C -2.64 3.23 -1.70
N -0.62 -1.50 -1.73
H 0.26 -1.23 0.70
H -0.01 3.89 -0.01
H 1.64 0.97 1.62
C -2.36 0.19 -1.79
C -1.57 1.73 1.31
C 1.05 3.07 1.67
H -1.77 2.73 1.69
C 0.33 -2.43 -1.12
H -2.44 -0.00 -2.87
H 1.25 2.75 -0.45